Bond dissociation enthalpy by substituent (computed, isolated molecules, 298.15 K, from a machine-learned potential, ±0.6 kcal/mol)

{"substituent": "isopropyl", "molecule": "CC(C)COC(=O)c1cccc(C(C)C)c1", "product": "CC(C)COC(=O)c1[c]c(C(C)C)ccc1 + [H]", "bond_dissociation_enthalpy_kcal_per_mol": 112.9}
{"substituent": "vinyl", "molecule": "C=Cc1cccc(C(=O)OCC(C)C)c1", "product": "C=Cc1[c]c(C(=O)OCC(C)C)ccc1 + [H]", "bond_dissociation_enthalpy_kcal_per_mol": 113.0}
{"substituent": "methylthio", "molecule": "CSc1cccc(C(=O)OCC(C)C)c1", "product": "CSc1[c]c(C(=O)OCC(C)C)ccc1 + [H]", "bond_dissociation_enthalpy_kcal_per_mol": 113.2}
{"substituent": "H", "molecule": "CC(C)COC(=O)c1ccccc1", "product": "CC(C)COC(=O)c1[c]cccc1 + [H]", "bond_dissociation_enthalpy_kcal_per_mol": 113.5}
{"substituent": "aminomethyl", "molecule": "CC(C)COC(=O)c1cccc(CN)c1", "product": "CC(C)COC(=O)c1[c]c(CN)ccc1 + [H]", "bond_dissociation_enthalpy_kcal_per_mol": 113.6}
{"substituent": "mercapto", "molecule": "CC(C)COC(=O)c1cccc(S)c1", "product": "CC(C)COC(=O)c1[c]c(S)ccc1 + [H]", "bond_dissociation_enthalpy_kcal_per_mol": 113.7}
{"substituent": "hydroxymethyl", "molecule": "CC(C)COC(=O)c1cccc(CO)c1", "product": "CC(C)COC(=O)c1[c]c(CO)ccc1 + [H]", "bond_dissociation_enthalpy_kcal_per_mol": 113.7}
{"substituent": "cyclopropyl", "molecule": "CC(C)COC(=O)c1cccc(C2CC2)c1", "product": "CC(C)COC(=O)c1[c]c(C2CC2)ccc1 + [H]", "bond_dissociation_enthalpy_kcal_per_mol": 114.0}
{"substituent": "formyl", "molecule": "CC(C)COC(=O)c1cccc(C=O)c1", "product": "CC(C)COC(=O)c1[c]c(C=O)ccc1 + [H]", "bond_dissociation_enthalpy_kcal_per_mol": 114.3}
{"substituent": "amino", "molecule": "CC(C)COC(=O)c1cccc(N)c1", "product": "CC(C)COC(=O)c1[c]c(N)ccc1 + [H]", "bond_dissociation_enthalpy_kcal_per_mol": 114.3}
{"substituent": "acetoxy", "molecule": "CC(=O)Oc1cccc(C(=O)OCC(C)C)c1", "product": "CC(=O)Oc1[c]c(C(=O)OCC(C)C)ccc1 + [H]", "bond_dissociation_enthalpy_kcal_per_mol": 114.3}
{"substituent": "hydroxy", "molecule": "CC(C)COC(=O)c1cccc(O)c1", "product": "CC(C)COC(=O)c1[c]c(O)ccc1 + [H]", "bond_dissociation_enthalpy_kcal_per_mol": 114.6}
{"substituent": "bromo", "molecule": "CC(C)COC(=O)c1cccc(Br)c1", "product": "CC(C)COC(=O)c1[c]c(Br)ccc1 + [H]", "bond_dissociation_enthalpy_kcal_per_mol": 114.8}
{"substituent": "carboxy", "molecule": "CC(C)COC(=O)c1cccc(C(=O)O)c1", "product": "CC(C)COC(=O)c1[c]c(C(=O)O)ccc1 + [H]", "bond_dissociation_enthalpy_kcal_per_mol": 114.8}
{"substituent": "acetamido", "molecule": "CC(=O)Nc1cccc(C(=O)OCC(C)C)c1", "product": "CC(=O)Nc1[c]c(C(=O)OCC(C)C)ccc1 + [H]", "bond_dissociation_enthalpy_kcal_per_mol": 115.2}
{"substituent": "methylsulfonyl", "molecule": "CC(C)COC(=O)c1cccc(S(C)(=O)=O)c1", "product": "CC(C)COC(=O)c1[c]c(S(C)(=O)=O)ccc1 + [H]", "bond_dissociation_enthalpy_kcal_per_mol": 115.2}
{"substituent": "chloro", "molecule": "CC(C)COC(=O)c1cccc(Cl)c1", "product": "CC(C)COC(=O)c1[c]c(Cl)ccc1 + [H]", "bond_dissociation_enthalpy_kcal_per_mol": 115.3}
{"substituent": "cyano", "molecule": "CC(C)COC(=O)c1cccc(C#N)c1", "product": "CC(C)COC(=O)c1[c]c(C#N)ccc1 + [H]", "bond_dissociation_enthalpy_kcal_per_mol": 115.5}
{"substituent": "fluoro", "molecule": "CC(C)COC(=O)c1cccc(F)c1", "product": "CC(C)COC(=O)c1[c]c(F)ccc1 + [H]", "bond_dissociation_enthalpy_kcal_per_mol": 116.1}
{"substituent": "nitro", "molecule": "CC(C)COC(=O)c1cccc([N+](=O)[O-])c1", "product": "CC(C)COC(=O)c1[c]c([N+](=O)[O-])ccc1 + [H]", "bond_dissociation_enthalpy_kcal_per_mol": 116.5}

{"substituent": "aminomethyl", "molecule": "NCCCCCCc1ccccc1", "product": "[CH2]CCCN + [CH2]Cc1ccccc1", "bond_dissociation_enthalpy_kcal_per_mol": 89.4}
{"substituent": "dimethylamino", "molecule": "CN(C)CCCCCc1ccccc1", "product": "[CH2]CCN(C)C + [CH2]Cc1ccccc1", "bond_dissociation_enthalpy_kcal_per_mol": 89.5}
{"substituent": "ethyl", "molecule": "CCCCCCCc1ccccc1", "product": "[CH2]CCCC + [CH2]Cc1ccccc1", "bond_dissociation_enthalpy_kcal_per_mol": 89.5}
{"substituent": "mercapto", "molecule": "SCCCCCc1ccccc1", "product": "[CH2]CCS + [CH2]Cc1ccccc1", "bond_dissociation_enthalpy_kcal_per_mol": 89.6}
{"substituent": "methylthio", "molecule": "CSCCCCCc1ccccc1", "product": "[CH2]CCSC + [CH2]Cc1ccccc1", "bond_dissociation_enthalpy_kcal_per_mol": 89.6}
{"substituent": "vinyl", "molecule": "C=CCCCCCc1ccccc1", "product": "[CH2]CCC=C + [CH2]Cc1ccccc1", "bond_dissociation_enthalpy_kcal_per_mol": 89.7}
{"substituent": "hydroxymethyl", "molecule": "OCCCCCCc1ccccc1", "product": "[CH2]CCCO + [CH2]Cc1ccccc1", "bond_dissociation_enthalpy_kcal_per_mol": 89.8}
{"substituent": "fluoro", "molecule": "FCCCCCc1ccccc1", "product": "[CH2]CCF + [CH2]Cc1ccccc1", "bond_dissociation_enthalpy_kcal_per_mol": 89.8}
{"substituent": "formyl", "molecule": "O=CCCCCCc1ccccc1", "product": "[CH2]CCC=O + [CH2]Cc1ccccc1", "bond_dissociation_enthalpy_kcal_per_mol": 89.8}
{"substituent": "ethynyl", "molecule": "C#CCCCCCc1ccccc1", "product": "C#CCC[CH2] + [CH2]Cc1ccccc1", "bond_dissociation_enthalpy_kcal_per_mol": 89.9}
{"substituent": "chloro", "molecule": "ClCCCCCc1ccccc1", "product": "[CH2]CCCl + [CH2]Cc1ccccc1", "bond_dissociation_enthalpy_kcal_per_mol": 89.9}
{"substituent": "phenyl", "molecule": "c1ccc(CCCCCc2ccccc2)cc1", "product": "[CH2]Cc1ccccc1 + [CH2]CCc1ccccc1", "bond_dissociation_enthalpy_kcal_per_mol": 89.9}
{"substituent": "trifluoromethyl", "molecule": "FC(F)(F)CCCCCc1ccccc1", "product": "[CH2]CCC(F)(F)F + [CH2]Cc1ccccc1", "bond_dissociation_enthalpy_kcal_per_mol": 90.1}
{"substituent": "carboxy", "molecule": "O=C(O)CCCCCc1ccccc1", "product": "[CH2]CCC(=O)O + [CH2]Cc1ccccc1", "bond_dissociation_enthalpy_kcal_per_mol": 90.1}
{"substituent": "acetamido", "molecule": "CC(=O)NCCCCCc1ccccc1", "product": "[CH2]CCNC(C)=O + [CH2]Cc1ccccc1", "bond_dissociation_enthalpy_kcal_per_mol": 90.3}
{"substituent": "cyano", "molecule": "N#CCCCCCc1ccccc1", "product": "[CH2]CCC#N + [CH2]Cc1ccccc1", "bond_dissociation_enthalpy_kcal_per_mol": 90.3}
{"substituent": "methylsulfonyl", "molecule": "CS(=O)(=O)CCCCCc1ccccc1", "product": "[CH2]CCS(C)(=O)=O + [CH2]Cc1ccccc1", "bond_dissociation_enthalpy_kcal_per_mol": 90.4}
{"substituent": "nitro", "molecule": "O=[N+]([O-])CCCCCc1ccccc1", "product": "[CH2]CC[N+](=O)[O-] + [CH2]Cc1ccccc1", "bond_dissociation_enthalpy_kcal_per_mol": 90.6}
{"substituent": "methoxycarbonyl", "molecule": "COC(=O)CCCCCc1ccccc1", "product": "[CH2]CCC(=O)OC + [CH2]Cc1ccccc1", "bond_dissociation_enthalpy_kcal_per_mol": 90.7}
{"substituent": "acetoxy", "molecule": "CC(=O)OCCCCCc1ccccc1", "product": "[CH2]CCOC(C)=O + [CH2]Cc1ccccc1", "bond_dissociation_enthalpy_kcal_per_mol": 91.3}

{"substituent": "phenyl", "molecule": "C=C(C)CC(N=O)c1ccccc1", "product": "C=C(C)[CH]C(N=O)c1ccccc1 + [H]", "bond_dissociation_enthalpy_kcal_per_mol": 85.7}
{"substituent": "dimethylphosphino", "molecule": "C=C(C)CC(N=O)P(C)C", "product": "C=C(C)[CH]C(N=O)P(C)C + [H]", "bond_dissociation_enthalpy_kcal_per_mol": 86.1}
{"substituent": "allyl", "molecule": "C=CCC(CC(=C)C)N=O", "product": "C=CCC([CH]C(=C)C)N=O + [H]", "bond_dissociation_enthalpy_kcal_per_mol": 86.1}
{"substituent": "H", "molecule": "C=C(C)CCN=O", "product": "C=C(C)[CH]CN=O + [H]", "bond_dissociation_enthalpy_kcal_per_mol": 86.6}
{"substituent": "dimethylamino", "molecule": "C=C(C)CC(N=O)N(C)C", "product": "C=C(C)[CH]C(N=O)N(C)C + [H]", "bond_dissociation_enthalpy_kcal_per_mol": 88.0}
{"substituent": "acetamido", "molecule": "C=C(C)CC(N=O)NC(C)=O", "product": "C=C(C)[CH]C(N=O)NC(C)=O + [H]", "bond_dissociation_enthalpy_kcal_per_mol": 89.0}